**Vibrations, computed (gas phase, harmonic)**

C[C@H](CCC(C)(C)C)C(=O)N=[N+]=[N-], C9H17N3O:

Vibrational wavenumbers, cm⁻¹: 19, 26, 56, 92, 122, 126, 148, 204, 231, 235, 245, 269, 278, 290, 312, 337, 360, 410, 432, 468, 503, 530, 588, 670, 742, 764, 783, 886, 928, 936, 950, 952, 960, 970, 1031, 1044, 1056, 1083, 1105, 1117, 1152, 1207, 1219, 1244, 1291, 1292, 1303, 1350, 1356, 1397, 1401, 1402, 1410, 1415, 1431, 1478, 1487, 1492, 1493, 1495, 1505, 1512, 1514, 1515, 1525, 1768, 2208, 3004, 3022, 3024, 3030, 3041, 3045, 3052, 3058, 3096, 3097, 3099, 3101, 3104, 3108, 3112, 3123, 3127
Zero-point energy: 678.1 kJ/mol
Entropy at 298.15 K (vibrations below 60 cm^-1 counted as 60): 511.2 J/(mol K)
Rotational constants (GHz): 1.367, 0.374, 0.330

C=C(CO/C=C\c1ccc(F)cc1)C(F)(F)F, C12H10F4O:

Vibrational wavenumbers, cm⁻¹: 12, 24, 29, 54, 80, 102, 143, 183, 231, 262, 300, 309, 339, 384, 420, 421, 424, 467, 479, 490, 564, 585, 596, 639, 669, 716, 727, 764, 771, 796, 814, 830, 852, 859, 932, 944, 961, 974, 983, 999, 1034, 1075, 1118, 1129, 1170, 1180, 1182, 1217, 1225, 1262, 1272, 1319, 1331, 1344, 1362, 1419, 1439, 1453, 1457, 1506, 1551, 1632, 1657, 1707, 1721, 3028, 3109, 3154, 3170, 3182, 3187, 3210, 3217, 3240, 3269
Zero-point energy: 518.3 kJ/mol
Entropy at 298.15 K (vibrations below 60 cm^-1 counted as 60): 523.5 J/(mol K)
Rotational constants (GHz): 1.194, 0.164, 0.157

CN(C)c1cccc2ccc(N)cc12, C12H14N2:

Vibrational wavenumbers, cm⁻¹: 81, 97, 135, 159, 193, 241, 282, 287, 308, 322, 336, 361, 412, 439, 447, 503, 528, 538, 578, 589, 637, 698, 711, 735, 756, 798, 839, 856, 888, 902, 923, 966, 966, 977, 1059, 1078, 1095, 1122, 1124, 1164, 1179, 1184, 1208, 1220, 1247, 1275, 1305, 1344, 1372, 1418, 1426, 1443, 1470, 1483, 1492, 1500, 1508, 1516, 1530, 1559, 1629, 1644, 1660, 1683, 2959, 2968, 3078, 3078, 3132, 3144, 3169, 3176, 3187, 3189, 3194, 3210, 3561, 3664
Zero-point energy: 622.8 kJ/mol
Entropy at 298.15 K (vibrations below 60 cm^-1 counted as 60): 447.4 J/(mol K)
Rotational constants (GHz): 1.025, 0.607, 0.401

CC(=O)OCC(=O)[C@H](N)O, C5H9NO4:

Vibrational wavenumbers, cm⁻¹: 19, 51, 56, 89, 117, 211, 260, 302, 321, 368, 374, 420, 460, 501, 584, 605, 643, 726, 852, 865, 875, 996, 1020, 1045, 1073, 1125, 1144, 1170, 1207, 1272, 1282, 1309, 1389, 1403, 1415, 1464, 1480, 1482, 1488, 1676, 1789, 1812, 3023, 3068, 3085, 3144, 3144, 3185, 3504, 3596, 3710
Zero-point energy: 396.0 kJ/mol
Entropy at 298.15 K (vibrations below 60 cm^-1 counted as 60): 437.2 J/(mol K)
Rotational constants (GHz): 2.976, 0.727, 0.694

C#Cc1c(S[C@H](NO)c2cncs2)cc2c(c1C=O)CCS2, C15H12N2O2S3:

Vibrational wavenumbers, cm⁻¹: 16, 26, 40, 59, 91, 94, 106, 121, 138, 139, 147, 173, 204, 210, 220, 246, 285, 300, 332, 348, 356, 370, 382, 415, 433, 448, 485, 509, 525, 544, 582, 613, 616, 625, 630, 644, 663, 684, 707, 716, 732, 760, 782, 790, 809, 859, 884, 889, 910, 916, 944, 974, 999, 1016, 1026, 1057, 1109, 1144, 1152, 1195, 1208, 1213, 1228, 1238, 1238, 1272, 1289, 1296, 1304, 1323, 1354, 1394, 1400, 1431, 1437, 1462, 1470, 1492, 1513, 1557, 1574, 1603, 1741, 2149, 3004, 3026, 3046, 3067, 3132, 3142, 3196, 3220, 3229, 3448, 3479, 3738
Zero-point energy: 634.6 kJ/mol
Entropy at 298.15 K (vibrations below 60 cm^-1 counted as 60): 622.6 J/(mol K)
Rotational constants (GHz): 0.297, 0.226, 0.154

CC(=O)Nc1ccc(Br)cc1, C8H8BrNO:

Vibrational wavenumbers, cm⁻¹: 29, 41, 58, 127, 141, 234, 254, 327, 365, 408, 415, 509, 522, 574, 617, 638, 705, 712, 822, 848, 854, 953, 971, 990, 1016, 1028, 1058, 1101, 1131, 1199, 1255, 1264, 1319, 1336, 1403, 1424, 1478, 1498, 1527, 1558, 1636, 1645, 1765, 3053, 3127, 3169, 3171, 3208, 3214, 3258, 3636
Zero-point energy: 380.4 kJ/mol
Entropy at 298.15 K (vibrations below 60 cm^-1 counted as 60): 439.5 J/(mol K)
Rotational constants (GHz): 3.537, 0.278, 0.258